## Calculated conformers (gas phase, atoms numbered as in the SMILES, hydrogens last, from a machine-learned potential, ±0.1 kcal/mol)

### FC(F)(F)c1ccc(-c2ccc(Cl)cc2)[nH]1

| conformer | shape | ΔE (kcal/mol) |
| --- | --- | --- |
| 1 | F1-C2-C5-C6 18°; C7-C8-C9-C10 -151° | 0.00 |
| 2 | F1-C2-C5-C6 -60°; C7-C8-C9-C10 -28° | 0.34 |

### CCCC(=O)/N=C/c1ccc(C(F)(F)F)cc1

| conformer | shape | ΔE (kcal/mol) |
| --- | --- | --- |
| 1 | C1-C2-C3-C4 -69°; C2-C3-C4-O5 -15°; C3-C4-N6-C7 -139°; N6-C7-C8-C9 1°; C10-C11-C12-F13 -180° | 0.00 |
| 2 | C1-C2-C3-C4 -70°; C2-C3-C4-O5 -14°; C3-C4-N6-C7 -138°; N6-C7-C8-C9 1°; C10-C11-C12-F13 -37° | 0.03 |
| 3 | C1-C2-C3-C4 70°; C2-C3-C4-O5 16°; C3-C4-N6-C7 140°; N6-C7-C8-C9 -179°; C10-C11-C12-F13 -76° | 0.08 |
| 4 | C1-C2-C3-C4 72°; C2-C3-C4-O5 4°; C3-C4-N6-C7 -136°; N6-C7-C8-C9 -179°; C10-C11-C12-F13 47° | 0.25 |
| 5 | C1-C2-C3-C4 -180°; C2-C3-C4-O5 0°; C3-C4-N6-C7 179°; N6-C7-C8-C9 -179°; C10-C11-C12-F13 -89° | 0.94 |

### CCCC(=O)/N=C\c1ccc(C(F)(F)F)cc1

| conformer | shape | ΔE (kcal/mol) |
| --- | --- | --- |
| 1 | C1-C2-C3-C4 -70°; C2-C3-C4-O5 -11°; C3-C4-N6-C7 -90°; N6-C7-C8-C9 -23°; C10-C11-C12-F13 -48° | 0.00 |
| 2 | C1-C2-C3-C4 72°; C2-C3-C4-O5 8°; C3-C4-N6-C7 -88°; N6-C7-C8-C9 -26°; C10-C11-C12-F13 -170° | 0.28 |
| 3 | C1-C2-C3-C4 179°; C2-C3-C4-O5 -7°; C3-C4-N6-C7 -87°; N6-C7-C8-C9 -25°; C10-C11-C12-F13 -154° | 0.28 |
| 4 | C1-C2-C3-C4 178°; C2-C3-C4-O5 -6°; C3-C4-N6-C7 -91°; N6-C7-C8-C9 -19°; C10-C11-C12-F13 -170° | 0.30 |

### CC(=O)CCO/C=C/c1ccc([N+](=O)[O-])cc1

| conformer | shape | ΔE (kcal/mol) |
| --- | --- | --- |
| 1 | C1-C2-C4-C5 -175°; C2-C4-C5-O6 -180°; C4-C5-O6-C7 -178°; C5-O6-C7-C8 -2°; C7-C8-C9-C10 -18° | 0.00 |
| 2 | C1-C2-C4-C5 -156°; C2-C4-C5-O6 73°; C4-C5-O6-C7 -176°; C5-O6-C7-C8 -1°; C7-C8-C9-C10 -15° | 0.24 |
| 3 | C1-C2-C4-C5 -177°; C2-C4-C5-O6 178°; C4-C5-O6-C7 78°; C5-O6-C7-C8 3°; C7-C8-C9-C10 -161° | 1.35 |

### CC(=O)CCO/C=C\c1ccc([N+](=O)[O-])cc1

| conformer | shape | ΔE (kcal/mol) |
| --- | --- | --- |
| 1 | C1-C2-C4-C5 -163°; C2-C4-C5-O6 74°; C4-C5-O6-C7 -108°; C5-O6-C7-C8 -177°; C7-C8-C9-C10 179° | 0.00 |
| 2 | C1-C2-C4-C5 177°; C2-C4-C5-O6 179°; C4-C5-O6-C7 179°; C5-O6-C7-C8 -178°; C7-C8-C9-C10 -3° | 0.30 |
| 3 | C1-C2-C4-C5 -157°; C2-C4-C5-O6 71°; C4-C5-O6-C7 -165°; C5-O6-C7-C8 -177°; C7-C8-C9-C10 180° | 0.33 |
| 4 | C1-C2-C4-C5 -179°; C2-C4-C5-O6 -179°; C4-C5-O6-C7 -79°; C5-O6-C7-C8 165°; C7-C8-C9-C10 7° | 0.75 |

### C=CCS/C=C/c1ccc(F)cc1

| conformer | shape | ΔE (kcal/mol) |
| --- | --- | --- |
| 1 | C1-C2-C3-S4 -115°; C2-C3-S4-C5 64°; C3-S4-C5-C6 148°; C5-C6-C7-C8 163° | 0.00 |
| 2 | C1-C2-C3-S4 6°; C2-C3-S4-C5 71°; C3-S4-C5-C6 158°; C5-C6-C7-C8 -14° | 1.46 |
| 3 | C1-C2-C3-S4 116°; C2-C3-S4-C5 162°; C3-S4-C5-C6 145°; C5-C6-C7-C8 163° | 1.63 |